Computed conformers (isolated molecules, atoms numbered as in the SMILES, hydrogens last, ±0.1 kcal/mol):

**Br/C=C/COc1ccccc1**

conformer: shape | energy above the lowest (kcal/mol)
- 1: C2-C3-C4-O5 0°; C3-C4-O5-C6 -180°; C4-O5-C6-C7 0° | 0.00
- 2: C2-C3-C4-O5 2°; C3-C4-O5-C6 82°; C4-O5-C6-C7 -8° | 0.17
- 3: C2-C3-C4-O5 -121°; C3-C4-O5-C6 -178°; C4-O5-C6-C7 179° | 0.33
- 4: C2-C3-C4-O5 -136°; C3-C4-O5-C6 76°; C4-O5-C6-C7 -179° | 0.79
- 5: C2-C3-C4-O5 -120°; C3-C4-O5-C6 -79°; C4-O5-C6-C7 -1° | 1.10

**C[C@H](Oc1cccnc1)C(F)F**

- 1: C1-C2-O3-C4 84°; C2-O3-C4-C5 176°; C1-C2-C10-F11 -173° | 0.00
- 2: C1-C2-O3-C4 140°; C2-O3-C4-C5 -165°; C1-C2-C10-F11 -179° | 0.60
- 3: C1-C2-O3-C4 83°; C2-O3-C4-C5 -3°; C1-C2-C10-F11 62° | 1.75
- 4: C1-C2-O3-C4 140°; C2-O3-C4-C5 -164°; C1-C2-C10-F11 178° | 1.82

**CCCOC(=O)CCc1ccccc1**

- 1: C1-C2-C3-O4 65°; C2-C3-O4-C5 -168°; C3-O4-C5-O6 -3°; O4-C5-C7-C8 -112°; C5-C7-C8-C9 60° | 0.00
- 2: C1-C2-C3-O4 64°; C2-C3-O4-C5 -178°; C3-O4-C5-O6 0°; O4-C5-C7-C8 -145°; C5-C7-C8-C9 69° | 0.62
- 3: C1-C2-C3-O4 -179°; C2-C3-O4-C5 -177°; C3-O4-C5-O6 1°; O4-C5-C7-C8 -144°; C5-C7-C8-C9 68° | 0.83
- 4: C1-C2-C3-O4 178°; C2-C3-O4-C5 83°; C3-O4-C5-O6 2°; O4-C5-C7-C8 -146°; C5-C7-C8-C9 69° | 0.84
- 5: C1-C2-C3-O4 -179°; C2-C3-O4-C5 -175°; C3-O4-C5-O6 -1°; O4-C5-C7-C8 -132°; C5-C7-C8-C9 65° | 0.86